## Conformers, calculated (isolated molecules, atoms numbered as in the SMILES, hydrogens last, from a machine-learned potential, ±0.1 kcal/mol)

### O=[N+]([O-])CO/C=C\c1ccc([N+](=O)[O-])cc1

conformer,shape,energy above the lowest (kcal/mol)
1,O1-N2-C4-O5 -7°; N2-C4-O5-C6 78°; C4-O5-C6-C7 -179°; C6-C7-C8-C9 -172°; C10-C11-N12-O13 -178°,0.00
2,O1-N2-C4-O5 180°; N2-C4-O5-C6 -82°; C4-O5-C6-C7 158°; C6-C7-C8-C9 163°; C10-C11-N12-O13 -179°,0.17
3,O1-N2-C4-O5 178°; N2-C4-O5-C6 -77°; C4-O5-C6-C7 0°; C6-C7-C8-C9 97°; C10-C11-N12-O13 2°,3.97

### O=[N+]([O-])CO/C=C/c1ccco1

conformer,shape,energy above the lowest (kcal/mol)
1,O1-N2-C4-O5 18°; N2-C4-O5-C6 75°; C4-O5-C6-C7 -6°; C6-C7-C8-C9 177°,0.00
2,O1-N2-C4-O5 9°; N2-C4-O5-C6 -80°; C4-O5-C6-C7 175°; C6-C7-C8-C9 179°,0.49
3,O1-N2-C4-O5 166°; N2-C4-O5-C6 -75°; C4-O5-C6-C7 5°; C6-C7-C8-C9 -11°,1.72
4,O1-N2-C4-O5 9°; N2-C4-O5-C6 -78°; C4-O5-C6-C7 -172°; C6-C7-C8-C9 26°,2.12
5,O1-N2-C4-O5 89°; N2-C4-O5-C6 -180°; C4-O5-C6-C7 0°; C6-C7-C8-C9 -180°,4.08

### O=[N+]([O-])CO/C=C\c1ccco1

conformer,shape,energy above the lowest (kcal/mol)
1,O1-N2-C4-O5 -8°; N2-C4-O5-C6 79°; C4-O5-C6-C7 176°; C6-C7-C8-C9 2°,0.00
2,O1-N2-C4-O5 170°; N2-C4-O5-C6 79°; C4-O5-C6-C7 -178°; C6-C7-C8-C9 1°,0.00
3,O1-N2-C4-O5 -9°; N2-C4-O5-C6 79°; C4-O5-C6-C7 81°; C6-C7-C8-C9 176°,1.88
4,O1-N2-C4-O5 174°; N2-C4-O5-C6 86°; C4-O5-C6-C7 -11°; C6-C7-C8-C9 -174°,3.48

### O=[N+]([O-])c1ccc(/C=C\OCOC(F)(F)F)cc1

conformer,shape,energy above the lowest (kcal/mol)
1,O1-N2-C4-C5 180°; C6-C7-C8-C9 7°; C8-C9-O10-C11 -168°; C9-O10-C11-O12 70°; O10-C11-O12-C13 78°,0.00
2,O1-N2-C4-C5 -179°; C6-C7-C8-C9 -174°; C8-C9-O10-C11 -169°; C9-O10-C11-O12 69°; O10-C11-O12-C13 79°,0.00
3,O1-N2-C4-C5 1°; C6-C7-C8-C9 4°; C8-C9-O10-C11 -172°; C9-O10-C11-O12 69°; O10-C11-O12-C13 80°,0.00
4,O1-N2-C4-C5 180°; C6-C7-C8-C9 -1°; C8-C9-O10-C11 -167°; C9-O10-C11-O12 69°; O10-C11-O12-C13 81°,0.01
5,O1-N2-C4-C5 -179°; C6-C7-C8-C9 -3°; C8-C9-O10-C11 166°; C9-O10-C11-O12 -70°; O10-C11-O12-C13 -73°,0.02

### O=[N+]([O-])c1ccc(/C=C/OCc2ccco2)cc1

conformer,shape,energy above the lowest (kcal/mol)
1,O1-N2-C4-C5 -179°; C6-C7-C8-C9 158°; C8-C9-O10-C11 -1°; C9-O10-C11-C12 71°; O10-C11-C12-C13 51°,0.00
2,O1-N2-C4-C5 -1°; C6-C7-C8-C9 -159°; C8-C9-O10-C11 1°; C9-O10-C11-C12 -76°; O10-C11-C12-C13 124°,0.18
3,O1-N2-C4-C5 178°; C6-C7-C8-C9 19°; C8-C9-O10-C11 4°; C9-O10-C11-C12 74°; O10-C11-C12-C13 -116°,0.28
4,O1-N2-C4-C5 0°; C6-C7-C8-C9 160°; C8-C9-O10-C11 166°; C9-O10-C11-C12 63°; O10-C11-C12-C13 -108°,0.54
5,O1-N2-C4-C5 1°; C6-C7-C8-C9 -20°; C8-C9-O10-C11 -1°; C9-O10-C11-C12 -179°; O10-C11-C12-C13 -7°,0.58

### O=[N+]([O-])c1ccc(/C=C/OCc2cccs2)cc1

conformer,shape,energy above the lowest (kcal/mol)
1,O1-N2-C4-C5 180°; C6-C7-C8-C9 18°; C8-C9-O10-C11 1°; C9-O10-C11-C12 -180°; O10-C11-C12-C13 107°,0.00
2,O1-N2-C4-C5 -1°; C6-C7-C8-C9 156°; C8-C9-O10-C11 -3°; C9-O10-C11-C12 74°; O10-C11-C12-C13 35°,0.22
3,O1-N2-C4-C5 0°; C6-C7-C8-C9 -18°; C8-C9-O10-C11 171°; C9-O10-C11-C12 62°; O10-C11-C12-C13 -116°,0.46
4,O1-N2-C4-C5 180°; C6-C7-C8-C9 160°; C8-C9-O10-C11 166°; C9-O10-C11-C12 -65°; O10-C11-C12-C13 121°,0.62
5,O1-N2-C4-C5 -179°; C6-C7-C8-C9 5°; C8-C9-O10-C11 179°; C9-O10-C11-C12 -64°; O10-C11-C12-C13 -60°,1.15